**Enthalpies of isomers (calculated, gas phase, 298.15 K, ±0.3 kcal/mol)**

C11H17NO3:

isomer: enthalpy above the lowest of these (kcal/mol)
- C=C[C@@H](NC(C)=O)OC/C=C/CC(C)=O: 1.1
- C=C[C@@H](NC(C)=O)OC/C=C\CC(C)=O: 0.0

C13H28N2O3S2Si:

- CC(C)(C[Si](C)(C)C)[C@@H]1CCSC[C@@H]1S(=O)(=O)N/C=N/O: 4.1
- CC(C)(C[Si](C)(C)C)[C@@H]1CCSC[C@@H]1S(=O)(=O)N/C=N\O: 0.0

C16H28O3S2:

- O=S(=O)([C@@H]1CSC[C@@H]2CCC[C@@H]2C1)[C@H]1CCC[C@@H]1CCO: 0.0
- O=S(=O)([C@@H]1CSC[C@@H]2CCC[C@H]2C1)[C@@H]1CCC[C@@H]1CCO: 4.4
- O=S(=O)([C@@H]1CSC[C@@H]2CCC[C@@H]2C1)[C@@H]1CCC[C@@H]1CCO: 5.8
- O=S(=O)([C@@H]1CSC[C@@H]2CCC[C@@H]2C1)[C@@H]1CCC[C@H]1CCO: 2.7

C13H19FO2:

- O[C@@H]1CC[C@]2(OCC#CF)CCCC[C@@H]2C1: 2.5
- O[C@@H]1CC[C@]2(OCC#CF)CCCC[C@H]2C1: 0.0
- O[C@@H]1CC[C@@]2(OCC#CF)CCCC[C@@H]2C1: 1.0
- O[C@@H]1CC[C@@]2(OCC#CF)CCCC[C@H]2C1: 3.3